**Bond strengths, calculated (gas phase, 298.15 K, some bonds left out, ±2 kJ/mol)**

**CCC(O)=CC(=O)Cc1cccs1**

bond: radicals formed | bond dissociation enthalpy (kJ/mol)
- C-O: CC[C]=CC(=O)Cc1cccs1 + [OH] | 504
- C-H: CCC(O)=CC(=O)Cc1cc[c]s1 + [H] | 492
- C-H: CCC(O)=[C]C(=O)Cc1cccs1 + [H] | 487
- C-H: CCC(O)=CC(=O)Cc1c[c]cs1 + [H] | 483
- C-H: CCC(O)=CC(=O)Cc1[c]ccs1 + [H] | 483
- C-C: [CH]=C(O)CC + O=[C]Cc1cccs1 | 462
- C-H: [CH2]CC(O)=CC(=O)Cc1cccs1 + [H] | 427
- C-C: [CH2]C(=O)C=C(O)CC + [c]1cccs1 | 424
- O-H: CCC([O])=CC(=O)Cc1cccs1 + [H] | 401
- C-H: C[CH]C(O)=CC(=O)Cc1cccs1 + [H] | 369
- C-H: CCC(O)=CC(=O)[CH]c1cccs1 + [H] | 330
- C-C: [CH3] + [CH2]C(O)=CC(=O)Cc1cccs1 | 329
- C-C: CCC(O)=C[C]=O + [CH2]c1cccs1 | 305

**CC(=O)Nc1cccc(C(=O)CCO)c1**

- C-H: CC(=O)Nc1[c]ccc(C(=O)CCO)c1 + [H] | 474
- C-H: CC(=O)Nc1c[c]cc(C(=O)CCO)c1 + [H] | 472
- C-H: CC(=O)Nc1cc[c]c(C(=O)CCO)c1 + [H] | 472
- C-H: CC(=O)Nc1[c]c(C(=O)CCO)ccc1 + [H] | 469
- C-N: CC([NH])=O + O=C(CCO)c1c[c]ccc1 | 462
- O-H: CC(=O)Nc1cccc(C(=O)CC[O])c1 + [H] | 450
- C-C: CC(=O)Nc1c[c]ccc1 + O=[C]CCO | 417
- C-H: [CH2]C(=O)Nc1cccc(C(=O)CCO)c1 + [H] | 410
- N-H: CC(=O)[N]c1cccc(C(=O)CCO)c1 + [H] | 407
- C-O: [CH2]CC(=O)c1cccc(NC(C)=O)c1 + [OH] | 403
- C-H: CC(=O)Nc1cccc(C(=O)C[CH]O)c1 + [H] | 398
- C-H: CC(=O)Nc1cccc(C(=O)[CH]CO)c1 + [H] | 393
- C-C: [CH3] + O=[C]Nc1cccc(C(=O)CCO)c1 | 370
- C-C: CC(=O)Nc1cccc([C]=O)c1 + [CH2]CO | 365
- C-N: C[C]=O + [NH]c1cccc(C(=O)CCO)c1 | 351
- C-C: [CH2]C(=O)c1cccc(NC(C)=O)c1 + [CH2]O | 349

**COOCC(F)F**

- C-F: COOC[CH]F + [F] | 502
- C-H: COOC[C](F)F + [H] | 427
- C-O: [CH3] + [O]OCC(F)F | 288
- C-O: CO[O] + [CH2]C(F)F | 288
- O-O: C[O] + [O]CC(F)F | 164

**COC(=O)c1ccc(C(F)(F)F)cn1**

- C-F: COC(=O)c1ccc([C](F)F)cn1 + [F] | 490
- C-H: COC(=O)c1[c]cc(C(F)(F)F)cn1 + [H] | 483
- C-H: COC(=O)c1c[c]c(C(F)(F)F)cn1 + [H] | 476
- C-C: COC(=O)c1cc[c]cn1 + F[C](F)F | 457
- C-H: COC(=O)c1ccc(C(F)(F)F)[c]n1 + [H] | 453
- C-O: C[O] + O=[C]c1ccc(C(F)(F)F)cn1 | 424
- C-C: CO[C]=O + FC(F)(F)c1cc[c]nc1 | 418
- C-H: [CH2]OC(=O)c1ccc(C(F)(F)F)cn1 + [H] | 416
- C-O: [CH3] + [O]C(=O)c1ccc(C(F)(F)F)cn1 | 370

**CN1CCC(Cl)CC1=O**

- C-H: CN1C[CH]C(Cl)CC1=O + [H] | 414
- C-H: CN1CC[C](Cl)CC1=O + [H] | 405
- C-H: CN1CCC(Cl)[CH]C1=O + [H] | 395
- C-H: [CH2]N1CCC(Cl)CC1=O + [H] | 393
- C-N: [CH3] + O=C1CC(Cl)CC[N]1 | 388
- C-H: CN1[CH]CC(Cl)CC1=O + [H] | 381
- C-Cl: CN1CC[CH]CC1=O + [Cl] | 355

**CS(=O)(=O)C1CCC1N**

- C-H: [CH2]S(=O)(=O)C1CCC1N + [H] | 436
- C-H: CS(=O)(=O)C1C[CH]C1N + [H] | 424
- C-H: CS(=O)(=O)[C]1CCC1N + [H] | 421
- N-H: CS(=O)(=O)C1CCC1[NH] + [H] | 420
- C-H: CS(=O)(=O)C1[CH]CC1N + [H] | 419
- C-H: CS(=O)(=O)C1CC[C]1N + [H] | 385
- C-N: CS(=O)(=O)C1[CH]CC1 + [NH2] | 374
- C-S: C[S](=O)=O + NC1[CH]CC1 | 319
- C-S: [CH3] + NC1CCC1[S](=O)=O | 297

**CC(C)(C)C1C=CC=CC=C1**

- C-H: CC(C)(C)C1[C]=CC=CC=C1 + [H] | 453
- C-H: CC(C)(C)C1C=C[C]=CC=C1 + [H] | 452
- C-H: CC(C)(C)C1C=[C]C=CC=C1 + [H] | 448
- C-H: [CH2]C(C)(C)C1C=CC=CC=C1 + [H] | 427
- C-C: [CH3] + C[C](C)C1C=CC=CC=C1 | 367
- C-H: CC(C)(C)[C]1C=CC=CC=C1 + [H] | 318
- C-C: C[C](C)C + [CH]1C=CC=CC=C1 | 252

**CCCSC[N+](=O)[O-]**

- C-H: [CH2]CCSC[N+](=O)[O-] + [H] | 425
- C-H: C[CH]CSC[N+](=O)[O-] + [H] | 406
- C-H: CC[CH]SC[N+](=O)[O-] + [H] | 398
- C-H: CCCS[CH][N+](=O)[O-] + [H] | 374
- C-C: [CH3] + [CH2]CSC[N+](=O)[O-] | 370
- C-C: [CH2]C + [CH2]SC[N+](=O)[O-] | 351
- C-S: [CH2]CC + O=[N+]([O-])C[S] | 319
- C-S: CCC[S] + [CH2][N+](=O)[O-] | 303
- C-N: [CH2]SCCC + O=[N+][O-] | 218